## Bond dissociation enthalpies (calculated, gas phase, 298.15 K, from a machine-learned potential, ±0.5 kcal/mol)

### COC1CNCC1Cl

bond: radicals formed | bond dissociation enthalpy (kcal/mol)
C-H: COC1CNC[C]1Cl + [H] (hydrogen atom) | 96.5
C-H: [CH2]OC1CNCC1Cl + [H] (hydrogen atom) | 95.9
C-H: CO[C]1CNCC1Cl + [H] (hydrogen atom) | 94.2
N-H: COC1C[N]CC1Cl + [H] (hydrogen atom) | 93.3
C-H: COC1[CH]NCC1Cl + [H] (hydrogen atom) | 92.2
C-H: COC1CN[CH]C1Cl + [H] (hydrogen atom) | 89.2
C-O: C[O] (methoxy radical) + ClC1[CH]CNC1 | 85.7
C-Cl: COC1[CH]CNC1 + [Cl] (chlorine atom) | 84.2
C-O: [CH3] (methyl radical) + [O]C1CNCC1Cl | 82.4

### COC1CNCN1

C-H: [CH2]OC1CNCN1 + [H] (hydrogen atom) | 96.8
N-H: COC1CNC[N]1 + [H] (hydrogen atom) | 96.0
C-H: CO[C]1CNCN1 + [H] (hydrogen atom) | 95.2
C-H: COC1[CH]NCN1 + [H] (hydrogen atom) | 92.7
C-H: COC1CN[CH]N1 + [H] (hydrogen atom) | 92.5
N-H: COC1C[N]CN1 + [H] (hydrogen atom) | 92.4
C-O: C[O] (methoxy radical) + [CH]1CNCN1 | 85.5
C-O: [CH3] (methyl radical) + [O]C1CNCN1 | 82.6

### COC1CNCNC1

C-H: CO[C]1CNCNC1 + [H] (hydrogen atom) | 96.0
N-H: COC1C[N]CNC1 + [H] (hydrogen atom) | 95.8
C-H: [CH2]OC1CNCNC1 + [H] (hydrogen atom) | 95.4
C-H: COC1CN[CH]NC1 + [H] (hydrogen atom) | 93.0
C-H: COC1[CH]NCNC1 + [H] (hydrogen atom) | 90.9
C-O: C[O] (methoxy radical) + [CH]1CNCNC1 | 87.1
C-O: [CH3] (methyl radical) + [O]C1CNCNC1 | 78.9

### COC1CNNC1

C-H: [CH2]OC1CNNC1 + [H] (hydrogen atom) | 96.9
C-H: CO[C]1CNNC1 + [H] (hydrogen atom) | 93.8
C-H: COC1[CH]NNC1 + [H] (hydrogen atom) | 90.6
C-O: C[O] (methoxy radical) + [CH]1CNNC1 | 82.5
C-O: [CH3] (methyl radical) + [O]C1CNNC1 | 79.3
N-H: COC1C[N]NC1 + [H] (hydrogen atom) | 75.5

### COC1COC(OCNc2cc(Cl)cc3c2OC(S(C)(=O)=O)N3)O1

C-H: COC1COC(OCNc2cc(Cl)[c]c3c2OC(S(C)(=O)=O)N3)O1 + [H] (hydrogen atom) | 118.8
C-H: COC1COC(OCNc2[c]c(Cl)cc3c2OC(S(C)(=O)=O)N3)O1 + [H] (hydrogen atom) | 117.4
C-N: COC1COC(OC[NH])O1 + CS(=O)(=O)C1Nc2cc(Cl)c[c]c2O1 | 108.6
C-H: [CH2]S(=O)(=O)C1Nc2cc(Cl)cc(NCOC3OCC(OC)O3)c2O1 + [H] (hydrogen atom) | 105.1
C-H: CO[C]1COC(OCNc2cc(Cl)cc3c2OC(S(C)(=O)=O)N3)O1 + [H] (hydrogen atom) | 99.9
C-H: [CH2]OC1COC(OCNc2cc(Cl)cc3c2OC(S(C)(=O)=O)N3)O1 + [H] (hydrogen atom) | 99.5
C-H: COC1CO[C](OCNc2cc(Cl)cc3c2OC(S(C)(=O)=O)N3)O1 + [H] (hydrogen atom) | 99.4
C-H: COC1[CH]OC(OCNc2cc(Cl)cc3c2OC(S(C)(=O)=O)N3)O1 + [H] (hydrogen atom) | 99.0
C-Cl: COC1COC(OCNc2c[c]cc3c2OC(S(C)(=O)=O)N3)O1 + [Cl] (chlorine atom) | 98.5
C-H: COC1COC(O[CH]Nc2cc(Cl)cc3c2OC(S(C)(=O)=O)N3)O1 + [H] (hydrogen atom) | 98.4
C-O: COC1CO[CH]O1 + CS(=O)(=O)C1Nc2cc(Cl)cc(NC[O])c2O1 | 97.7
N-H: COC1COC(OC[N]c2cc(Cl)cc3c2OC(S(C)(=O)=O)N3)O1 + [H] (hydrogen atom) | 95.3
C-O: C[O] (methoxy radical) + CS(=O)(=O)C1Nc2cc(Cl)cc(NCOC3O[CH]CO3)c2O1 | 93.0
C-H: COC1COC(OCNc2cc(Cl)cc3c2O[C](S(C)(=O)=O)N3)O1 + [H] (hydrogen atom) | 90.0
C-O: COC1COC([O])O1 + [CH2]Nc1cc(Cl)cc2c1OC(S(C)(=O)=O)N2 | 89.5
C-O: [CH3] (methyl radical) + CS(=O)(=O)C1Nc2cc(Cl)cc(NCOC3OCC([O])O3)c2O1 | 87.4
N-H: COC1COC(OCNc2cc(Cl)cc3c2OC(S(C)(=O)=O)[N]3)O1 + [H] (hydrogen atom) | 82.6
C-N: [CH2]OC1OCC(OC)O1 + CS(=O)(=O)C1Nc2cc(Cl)cc([NH])c2O1 | 80.3
C-S: COC1COC(OCNc2cc(Cl)cc3c2OC([S](=O)=O)N3)O1 + [CH3] (methyl radical) | 66.6
C-S: COC1COC(OCNc2cc(Cl)cc3c2O[CH]N3)O1 + C[S](=O)=O | 64.0

### COC1COC1

C-H: CO[C]1COC1 + [H] (hydrogen atom) | 97.5
C-H: [CH2]OC1COC1 + [H] (hydrogen atom) | 96.5
C-H: COC1[CH]OC1 + [H] (hydrogen atom) | 95.9
C-O: C[O] (methoxy radical) + [CH]1COC1 | 88.6
C-O: [CH3] (methyl radical) + [O]C1COC1 | 83.1

### COC1COCC(C(F)(F)C(=O)OCO)CC1S(C)(=O)=O

C-F: COC1COCC([C](F)C(=O)OCO)CC1S(C)(=O)=O + [F] (fluorine atom) | 113.8
O-H: COC1COCC(C(F)(F)C(=O)OC[O])CC1S(C)(=O)=O + [H] (hydrogen atom) | 108.9
C-O: [CH2]OC(=O)C(F)(F)C1COCC(OC)C(S(C)(=O)=O)C1 + [OH] (hydroxyl radical) | 104.7
C-H: [CH2]S(=O)(=O)C1CC(C(F)(F)C(=O)OCO)COCC1OC + [H] (hydrogen atom) | 104.4
C-O: COC1COCC(C(F)(F)[C]=O)CC1S(C)(=O)=O + [O]CO | 102.8
C-H: COC1COCC(C(F)(F)C(=O)O[CH]O)CC1S(C)(=O)=O + [H] (hydrogen atom) | 100.1
C-O: COC1COCC(C(F)(F)C([O])=O)CC1S(C)(=O)=O + [CH2]O | 99.2
C-H: COC1COCC(C(F)(F)C(=O)OCO)[CH]C1S(C)(=O)=O + [H] (hydrogen atom) | 98.5
C-H: COC1[CH]OCC(C(F)(F)C(=O)OCO)CC1S(C)(=O)=O + [H] (hydrogen atom) | 97.2
C-H: COC1COCC(C(F)(F)C(=O)OCO)C[C]1S(C)(=O)=O + [H] (hydrogen atom) | 97.1
C-H: [CH2]OC1COCC(C(F)(F)C(=O)OCO)CC1S(C)(=O)=O + [H] (hydrogen atom) | 96.5
C-H: CO[C]1COCC(C(F)(F)C(=O)OCO)CC1S(C)(=O)=O + [H] (hydrogen atom) | 96.0
C-H: COC1COC[C](C(F)(F)C(=O)OCO)CC1S(C)(=O)=O + [H] (hydrogen atom) | 95.4
C-H: COC1CO[CH]C(C(F)(F)C(=O)OCO)CC1S(C)(=O)=O + [H] (hydrogen atom) | 95.3
C-C: COC1COCC([C](F)F)CC1S(C)(=O)=O + O=[C]OCO | 92.2
C-C: COC1COC[CH]CC1S(C)(=O)=O + O=C(OCO)[C](F)F | 89.9
C-O: C[O] (methoxy radical) + CS(=O)(=O)C1[CH]COCC(C(F)(F)C(=O)OCO)C1 | 86.5
C-O: [CH3] (methyl radical) + CS(=O)(=O)C1CC(C(F)(F)C(=O)OCO)COCC1[O] | 84.2
C-S: COC1[CH]CC(C(F)(F)C(=O)OCO)COC1 + C[S](=O)=O | 73.4
C-S: COC1COCC(C(F)(F)C(=O)OCO)CC1[S](=O)=O + [CH3] (methyl radical) | 72.9